Computed positions (Å) and forces (kcal/mol/Å, ±0.2), one bond to hydrogen stretched or pressed. Atoms in the order of the SMILES, hydrogens last

molecule	bond	relaxed length (Å)	length (Å)	force on H, away from its neighbour (kcal/mol/Å)	energy above the relaxed shape (kcal/mol)
CC#C[C@@H]1CC[C@@H](Oc2ccccc2)CC1	C7–H25	1.097	1.425	-95.8	21.6
CN(C)[C@H]1C[C@@H]1c1ccc([N+](=O)[O-])cc1	C3–H21	1.089	1.197	-61.1	3.7
COC[C@H]1C(=O)N[C@@H]1NC(C)=O	C11–H23	1.088	1.001	86.3	3.4

CC#C[C@@H]1CC[C@@H](Oc2ccccc2)CC1

atom x y z Fx Fy Fz
C1 0.877 -6.174 0.544 -0.4 0.0 0.3
C2 0.446 -4.826 0.184 -0.3 0.6 -0.3
C3 0.077 -3.718 -0.124 0.2 -0.4 0.0
C4 -0.337 -2.365 -0.495 -0.3 -0.2 0.2
C5 0.668 -1.722 -1.457 0.1 -0.3 -0.1
C6 0.246 -0.307 -1.836 7.8 1.2 4.2
C7 0.069 0.552 -0.599 63.3 12.3 29.1
O8 -0.353 1.834 -1.054 8.5 -10.2 5.1
C9 -0.246 2.901 -0.215 -0.5 3.5 2.7
C10 -0.758 4.102 -0.712 0.2 -1.2 -0.1
C11 -0.684 5.257 0.048 0.2 0.2 0.0
C12 -0.099 5.237 1.313 -0.2 -1.3 -0.6
C13 0.406 4.041 1.801 0.0 1.0 -0.1
C14 0.339 2.869 1.049 -0.6 0.2 0.7
C15 -0.950 -0.069 0.344 7.9 1.9 5.0
C16 -0.527 -1.479 0.741 0.7 -0.5 0.1
H17 0.095 -6.899 0.328 0.2 0.0 0.0
H18 1.767 -6.456 -0.015 0.2 -0.1 -0.1
H19 1.110 -6.234 1.606 0.1 0.0 0.1
H20 -1.302 -2.432 -1.010 0.0 0.0 0.0
H21 1.647 -1.703 -0.971 -0.3 0.6 -0.3
H22 0.770 -2.340 -2.349 -0.3 0.1 -0.2
H23 0.984 0.152 -2.494 -0.5 0.0 0.0
H24 -0.705 -0.329 -2.376 -0.6 0.6 1.0
H25 1.330 0.672 0.053 -84.1 -10.5 -44.8
H26 -1.206 4.102 -1.695 0.0 0.2 0.0
H27 -1.082 6.180 -0.350 -0.2 0.1 -0.1
H28 -0.045 6.137 1.905 0.1 0.7 0.5
H29 0.861 4.007 2.782 -0.1 -0.1 -0.2
H30 0.737 1.955 1.460 -0.7 0.6 -0.1
H31 -1.910 -0.099 -0.179 1.0 0.7 -1.1
H32 -1.085 0.554 1.228 -0.3 -0.2 -0.2
H33 -1.266 -1.925 1.405 -0.6 -0.1 -0.1
H34 0.417 -1.447 1.293 -0.4 0.5 -0.4

CN(C)[C@H]1C[C@@H]1c1ccc([N+](=O)[O-])cc1

atom x y z Fx Fy Fz
C1 1.598 2.132 -2.973 -0.9 1.4 -0.3
N2 1.158 2.057 -1.589 -1.8 0.4 2.8
C3 -0.011 2.895 -1.373 -14.0 -4.6 51.9
C4 0.880 0.705 -1.220 -0.5 -0.2 -0.1
C5 2.019 -0.156 -0.800 0.7 0.1 0.1
C6 1.031 0.343 0.236 0.1 -0.2 -0.4
C7 0.077 -0.576 0.891 0.3 0.8 -0.2
C8 -0.319 -0.329 2.208 0.0 0.4 0.7
C9 -1.227 -1.155 2.854 0.0 0.1 0.2
C10 -1.741 -2.240 2.163 -0.5 0.0 0.1
N11 -2.706 -3.118 2.831 0.1 -0.5 -0.7
O12 -3.017 -2.847 3.982 -0.1 -0.1 0.0
O13 -3.143 -4.068 2.197 0.2 0.6 0.6
C14 -1.373 -2.519 0.856 -0.1 -0.6 -0.4
C15 -0.462 -1.684 0.229 0.1 -0.3 -0.8
H16 1.848 3.164 -3.218 0.0 -0.5 0.1
H17 2.486 1.518 -3.108 0.3 -0.3 0.2
H18 0.825 1.787 -3.675 0.1 0.0 -0.1
H19 -0.862 2.591 -2.000 -0.3 -0.2 2.5
H20 0.234 3.930 -1.603 -0.2 0.2 1.9
H21 -0.344 2.825 -0.225 16.7 3.8 -58.7
H22 0.055 0.216 -1.744 0.1 0.1 0.2
H23 2.996 0.303 -0.789 -0.1 -0.2 0.1
H24 1.993 -1.208 -1.044 0.0 0.0 -0.1
H25 1.391 1.154 0.854 -0.2 -0.2 0.0
H26 0.089 0.524 2.733 -0.1 -0.4 -0.2
H27 -1.540 -0.971 3.869 0.1 0.0 -0.1
H28 -1.796 -3.374 0.353 0.2 0.4 0.3
H29 -0.171 -1.901 -0.791 -0.1 -0.1 0.4

COC[C@H]1C(=O)N[C@@H]1NC(C)=O

atom x y z Fx Fy Fz
C1 -0.735 -3.378 1.520 0.2 0.3 -0.4
O2 -0.544 -2.287 0.646 0.5 -0.6 0.0
C3 -1.504 -1.278 0.859 0.0 0.3 0.6
C4 -1.227 -0.165 -0.112 -0.4 -0.2 -0.3
C5 -2.060 1.117 0.096 1.2 -0.2 0.0
O6 -3.234 1.372 0.129 -0.8 0.3 0.1
N7 -0.927 1.859 0.275 -0.6 -1.0 -0.3
C8 -0.006 0.733 0.181 0.2 0.2 -0.6
N9 0.960 0.823 -0.879 -0.1 0.1 -0.1
C10 1.903 1.801 -0.836 1.4 2.4 1.9
C11 2.894 1.829 -1.969 15.8 55.5 57.5
O12 1.929 2.603 0.082 -0.7 -0.8 -0.3
H13 -0.649 -3.066 2.564 0.0 0.1 0.2
H14 -1.718 -3.833 1.368 -0.2 -0.2 0.1
H15 0.037 -4.109 1.299 -0.1 0.1 0.0
H16 -2.517 -1.664 0.702 -0.2 0.0 -0.1
H17 -1.446 -0.907 1.891 -0.1 0.0 -0.1
H18 -1.259 -0.532 -1.138 0.0 0.2 0.1
H19 -0.762 2.809 0.562 0.2 0.7 0.2
H20 0.496 0.524 1.123 0.3 -0.1 0.3
H21 0.909 0.190 -1.655 -0.1 -0.2 0.0
H22 3.887 1.656 -1.561 -0.2 1.3 1.0
H23 2.703 1.143 -2.673 -16.8 -59.2 -60.5
H24 2.884 2.820 -2.414 0.4 1.1 1.1